Calculated reaction energies (isolated molecules, 298.15 K, machine-learned potential, ±0.02 eV)

reaction	heat of reaction (eV)
O=Cc1ncns1 + CO -> COC(O)c1ncns1	-0.511
O=Cc1ncns1 + OO -> O=C(O)c1ncns1 + O	-3.731
O=Cc1ncns1 + C#N -> N#CC(O)c1ncns1	-0.447